# Conformers of C=CC/C=C\[C@@H](O)C1CCC1, computed (isolated molecules, atoms numbered as in the SMILES, hydrogens last, from a machine-learned potential, ±0.004 eV)

conformer	shape	energy above the lowest (eV)
1	C1-C2-C3-C4 -11°; C2-C3-C4-C5 107°; C4-C5-C6-O7 122°; C5-C6-O7-H20 -52°; C5-C6-C8-C9 174°	0.000
2	C1-C2-C3-C4 -10°; C2-C3-C4-C5 98°; C4-C5-C6-O7 123°; C5-C6-O7-H20 -50°; C5-C6-C8-C9 -171°	0.014
3	C1-C2-C3-C4 9°; C2-C3-C4-C5 -105°; C4-C5-C6-O7 124°; C5-C6-O7-H20 -57°; C5-C6-C8-C9 173°	0.015
4	C1-C2-C3-C4 -118°; C2-C3-C4-C5 -120°; C4-C5-C6-O7 127°; C5-C6-O7-H20 -55°; C5-C6-C8-C9 172°	0.024
5	C1-C2-C3-C4 118°; C2-C3-C4-C5 111°; C4-C5-C6-O7 121°; C5-C6-O7-H20 -50°; C5-C6-C8-C9 -65°	0.027